Conformers, calculated (gas phase, atoms numbered as in the SMILES, hydrogens last, ±0.004 eV)

CS(=O)(=O)C(=O)[C@H]1C[C@@H]2NC[C@H](C=O)C[C@H]2CS1

{"conformer": "1", "shape": "C1-S2-C5-O6 -51°; S2-C5-C7-C8 151°; C11-C12-C13-O14 -124°; C5 on C7 axial; N10 on C9 equatorial; C15 on C16 equatorial; C8 on C9 equatorial; C13 on C12 axial; C17 on C16 equatorial", "delta_e_ev": 0.000}
{"conformer": "2", "shape": "C1-S2-C5-O6 -14°; S2-C5-C7-C8 137°; C11-C12-C13-O14 -125°; C5 on C7 axial; N10 on C9 equatorial; C15 on C16 equatorial; C8 on C9 equatorial; C13 on C12 axial; C17 on C16 equatorial", "delta_e_ev": 0.000}
{"conformer": "3", "shape": "C1-S2-C5-O6 -8°; S2-C5-C7-C8 -109°; C11-C12-C13-O14 -124°; C5 on C7 axial; N10 on C9 equatorial; C15 on C16 equatorial; C8 on C9 equatorial; C13 on C12 axial; C17 on C16 equatorial", "delta_e_ev": 0.160}
{"conformer": "4", "shape": "C1-S2-C5-O6 -5°; S2-C5-C7-C8 103°; C11-C12-C13-O14 -109°", "delta_e_ev": 0.296}

CS(=O)(=O)C(=O)[C@H]1CC[C@H](NS(=O)(=O)c2ccccc2)O1

{"conformer": "1", "shape": "C1-S2-C5-O6 -2°; S2-C5-C7-C8 -116°; C9-C10-N11-S12 86°; C10-N11-S12-O13 174°; N11-S12-C15-C16 -93°", "delta_e_ev": 0.000}
{"conformer": "2", "shape": "C1-S2-C5-O6 -9°; S2-C5-C7-C8 82°; C9-C10-N11-S12 161°; C10-N11-S12-O13 -180°; N11-S12-C15-C16 86°", "delta_e_ev": 0.003}
{"conformer": "3", "shape": "C1-S2-C5-O6 1°; S2-C5-C7-C8 90°; C9-C10-N11-S12 88°; C10-N11-S12-O13 -51°; N11-S12-C15-C16 84°", "delta_e_ev": 0.026}
{"conformer": "4", "shape": "C1-S2-C5-O6 -7°; S2-C5-C7-C8 85°; C9-C10-N11-S12 88°; C10-N11-S12-O13 -52°; N11-S12-C15-C16 82°", "delta_e_ev": 0.027}

CS(=O)(=O)C(=O)[C@H]1CC[C@@H](NS(=O)(=O)c2ccccc2)O1

{"conformer": "1", "shape": "C1-S2-C5-O6 -1°; S2-C5-C7-C8 90°; C9-C10-N11-S12 -163°; C10-N11-S12-O13 47°; N11-S12-C15-C16 -81°; hydrogen bond N11-H···O6 2.30 Å", "delta_e_ev": 0.000}
{"conformer": "2", "shape": "C1-S2-C5-O6 -2°; S2-C5-C7-C8 90°; C9-C10-N11-S12 -164°; C10-N11-S12-O13 46°; N11-S12-C15-C16 -82°", "delta_e_ev": 0.000}
{"conformer": "3", "shape": "C1-S2-C5-O6 -3°; S2-C5-C7-C8 89°; C9-C10-N11-S12 -166°; C10-N11-S12-O13 45°; N11-S12-C15-C16 97°", "delta_e_ev": 0.001}
{"conformer": "4", "shape": "C1-S2-C5-O6 11°; S2-C5-C7-C8 -55°; C9-C10-N11-S12 -168°; C10-N11-S12-O13 176°; N11-S12-C15-C16 103°; hydrogen bond N11-H···O3 2.10 Å", "delta_e_ev": 0.023}

CS(=O)(=O)C(=O)c1cncnn1

{"conformer": "1", "shape": "C1-S2-C5-O6 0°; S2-C5-C7-C8 179°", "delta_e_ev": 0.000}
{"conformer": "2", "shape": "C1-S2-C5-O6 -1°; S2-C5-C7-C8 1°", "delta_e_ev": 0.007}
{"conformer": "3", "shape": "C1-S2-C5-O6 -121°; S2-C5-C7-C8 156°", "delta_e_ev": 0.054}

CS(=O)(=O)C(=O)c1nccc(F)n1

{"conformer": "1", "shape": "C1-S2-C5-O6 0°; S2-C5-C7-N8 0°", "delta_e_ev": 0.000}
{"conformer": "2", "shape": "C1-S2-C5-O6 0°; S2-C5-C7-N8 180°", "delta_e_ev": 0.027}
{"conformer": "3", "shape": "C1-S2-C5-O6 -107°; S2-C5-C7-N8 138°", "delta_e_ev": 0.106}

CS(=O)(=O)C(=O)c1ncnc(C(N)=O)n1

{"conformer": "1", "shape": "C1-S2-C5-O6 0°; S2-C5-C7-N8 180°; N10-C11-C12-N13 -180°; C11-C12-N13-H20 -180°", "delta_e_ev": 0.000}
{"conformer": "2", "shape": "C1-S2-C5-O6 0°; S2-C5-C7-N8 -1°; N10-C11-C12-N13 -180°; C11-C12-N13-H20 -180°", "delta_e_ev": 0.064}
{"conformer": "3", "shape": "C1-S2-C5-O6 -112°; S2-C5-C7-N8 139°; N10-C11-C12-N13 -2°; C11-C12-N13-H20 -180°", "delta_e_ev": 0.078}
{"conformer": "4", "shape": "C1-S2-C5-O6 0°; S2-C5-C7-N8 0°; N10-C11-C12-N13 -1°; C11-C12-N13-H20 179°", "delta_e_ev": 0.092}
{"conformer": "5", "shape": "C1-S2-C5-O6 -108°; S2-C5-C7-N8 -44°; N10-C11-C12-N13 180°; C11-C12-N13-H20 1°", "delta_e_ev": 0.147}